**Computed tautomers (gas phase, 298.15 K, ±1.5 to 3 kJ/mol)**

{"tautomer_a": "C#CN(C(O)=Nc1ccccc1)c1ccoc1", "tautomer_b": "C#CN(C(=O)Nc1ccccc1)c1ccoc1", "delta_h_a_to_b_kj_per_mol": -71.0, "delta_g_a_to_b_kj_per_mol": -69.8, "b_at_equilibrium": ">99"}
{"tautomer_a": "C=CCC#CC=C(O)O", "tautomer_b": "C=CCC#CCC(=O)O", "delta_h_a_to_b_kj_per_mol": -70.1, "delta_g_a_to_b_kj_per_mol": -70.3, "b_at_equilibrium": ">99"}
{"tautomer_a": "CN(C)c1cnccc1CCN=C(O)c1nnsn1", "tautomer_b": "CN(C)c1cnccc1CCNC(=O)c1nnsn1", "delta_h_a_to_b_kj_per_mol": -58.0, "delta_g_a_to_b_kj_per_mol": -58.4, "b_at_equilibrium": ">99"}
{"tautomer_a": "OC(O)=CC(F)(F)F", "tautomer_b": "O=C(O)CC(F)(F)F", "delta_h_a_to_b_kj_per_mol": -86.4, "delta_g_a_to_b_kj_per_mol": -86.9, "b_at_equilibrium": ">99"}
{"tautomer_a": "Cc1cc[nH]c(=O)c1F", "tautomer_b": "Cc1ccnc(O)c1F", "delta_h_a_to_b_kj_per_mol": -0.8, "delta_g_a_to_b_kj_per_mol": -0.5, "b_at_equilibrium": 55}
{"tautomer_a": "C=C(O)OCC(C)CF", "tautomer_b": "CC(=O)OCC(C)CF", "delta_h_a_to_b_kj_per_mol": -108.5, "delta_g_a_to_b_kj_per_mol": -110.4, "b_at_equilibrium": ">99"}